**Calculated conformers of O=C(CCCO)NCc1ccc(F)cc1 (isolated molecules, atoms numbered as in the SMILES, hydrogens last, from a machine-learned potential, ±0.004 eV)**

conformer,shape,relative energy (eV)
1,O1-C2-C3-C4 52°; C2-C3-C4-C5 56°; C3-C4-C5-O6 54°; C4-C5-O6-H22 70°; O1-C2-N7-C8 -6°,0.000
2,O1-C2-C3-C4 -36°; C2-C3-C4-C5 -66°; C3-C4-C5-O6 -61°; C4-C5-O6-H22 180°; O1-C2-N7-C8 -6°,0.001
3,O1-C2-C3-C4 -112°; C2-C3-C4-C5 -109°; C3-C4-C5-O6 60°; C4-C5-O6-H22 -177°; O1-C2-N7-C8 10°; hydrogen bond N7-H···O6 1.99 Å,0.016
4,O1-C2-C3-C4 -39°; C2-C3-C4-C5 172°; C3-C4-C5-O6 61°; C4-C5-O6-H22 179°; O1-C2-N7-C8 -8°,0.034